# Vibrations of O=C(C[N+](=O)[O-])OCCl, C3H4ClNO4 (calculated, isolated molecules, harmonic)

Harmonic vibrations (cm^-1): 31, 48, 76, 83, 156, 284, 331, 447, 461, 582, 602, 705, 769, 784, 915, 959, 1015, 1033, 1057, 1198, 1217, 1299, 1365, 1392, 1411, 1455, 1488, 1630, 1846, 3115, 3129, 3187, 3213
Zero-point energy: 223 kJ/mol
Entropy at 298.15 K (vibrations below 60 cm^-1 counted as 60): 405.3 J/(mol K)
Rotational constants (GHz): 3.901, 0.607, 0.584